Bonds broken and formed, computed (gas phase, 298.15 K, bond dissociation enthalpies in kJ/mol, ±3 kJ/mol):

C=CC1CC1c1ccc(Cl)cc1 + BrBr (bromine) -> Clc1ccc(C2CC2Br)cc1 + C=CBr; broken C-C in C=CC1CC1c1ccc(Cl)cc1 457.8, Br-Br in BrBr (bromine) 192.5; formed C-Br in Clc1ccc(C2CC2Br)cc1 318.9, C-Br in C=CBr 333.9; ΔH 650.3 - 652.8 = -2.5 kJ/mol

C=CCC1CC1c1ccc(C(F)(F)F)cc1 + [H][H] (hydrogen) -> FC(F)(F)c1ccc(C2CC2)cc1 ((4-(trifluoromethyl)phenyl)cyclopropane) + C=CC (propene); broken C-C in C=CCC1CC1c1ccc(C(F)(F)F)cc1 353.1, H-H in [H][H] (hydrogen) 435.4; formed C-H in FC(F)(F)c1ccc(C2CC2)cc1 ((4-(trifluoromethyl)phenyl)cyclopropane) 453.6, C-H in C=CC (propene) 365.6; ΔH 788.5 - 819.2 = -30.7 kJ/mol